# Calculated heats of reaction (gas phase, 298.15 K, machine-learned potential, ±0.6 kcal/mol)

reaction: type; reaction enthalpy (kcal/mol)
- CCCC(C)COC + C ⇌ CCCCC + CCOC: exchange of groups with methane; 3.6
- CCCC(C)COC + ClCl ⇌ COCC(C)CCCCl + Cl: chlorination of a saturated carbon; -29.3
- CCCC(C)COC + ClCl ⇌ CCC(Cl)C(C)COC + Cl: chlorination of a saturated carbon; -32.7
- CCCC(C)COC + C ⇌ CCCC + CCCOC: exchange of groups with methane; 3.8